# Acidities (calculated, isolated molecules, 298.15 K, ±2 kJ/mol)

## CC1CCC(=O)C(N)C1

ion formed	atom	deprotonation enthalpy (kJ/mol)
CC1CCC(=O)[C-](N)C1	C	1525.7
CC1C[CH-]C(=O)C(N)C1	C	1532.9
CC1CCC(=O)C([NH-])C1	N	1599.1

## CC1CCC(=O)C(S)C1

ion formed	atom	deprotonation enthalpy (kJ/mol)
CC1CCC(=O)C([S-])C1	S	1430.9
CC1CCC(=O)[C-](S)C1	C	1487.0
CC1C[CH-]C(=O)C(S)C1	C	1504.7